Computed electron affinities of radicals (gas phase, 298.15 K, from a machine-learned potential, ±0.02 eV)

radical,anion,electron affinity (eV)
[C]#CC=CC=CCC,[C-]#CC=CC=CCC,3.008
[C]#CCC=CC=C,[C-]#CCC=CC=C,3.036
[C]#CC=CC=CC=O,[C-]#CC=CC=CC=O,3.687